**Conformers (calculated, gas phase, atoms numbered as in the SMILES, hydrogens last, from a machine-learned potential, ±0.1 kcal/mol)**

C=CCC/N=C(\CS)OC:

conformer,shape,ΔE (kcal/mol)
1,C1-C2-C3-C4 105°; C2-C3-C4-N5 -72°; C3-C4-N5-C6 105°; N5-C6-C7-S8 89°; C6-C7-S8-H20 59°,0.00
2,C1-C2-C3-C4 -114°; C2-C3-C4-N5 -65°; C3-C4-N5-C6 108°; N5-C6-C7-S8 90°; C6-C7-S8-H20 60°,0.00
3,C1-C2-C3-C4 116°; C2-C3-C4-N5 175°; C3-C4-N5-C6 113°; N5-C6-C7-S8 -82°; C6-C7-S8-H20 -61°,0.35
4,C1-C2-C3-C4 118°; C2-C3-C4-N5 175°; C3-C4-N5-C6 96°; N5-C6-C7-S8 93°; C6-C7-S8-H20 60°,0.52
5,C1-C2-C3-C4 117°; C2-C3-C4-N5 178°; C3-C4-N5-C6 -175°; N5-C6-C7-S8 91°; C6-C7-S8-H20 60°,0.53

C=CCC/N=C(/C[Si](C)(C)C)OC:

conformer,shape,ΔE (kcal/mol)
1,C1-C2-C3-C4 127°; C2-C3-C4-N5 -69°; C3-C4-N5-C6 103°; N5-C6-C7-Si8 87°; C6-C7-Si8-C9 175°,0.00
2,C1-C2-C3-C4 120°; C2-C3-C4-N5 -66°; C3-C4-N5-C6 178°; N5-C6-C7-Si8 2°; C6-C7-Si8-C9 -62°,0.15
3,C1-C2-C3-C4 120°; C2-C3-C4-N5 64°; C3-C4-N5-C6 178°; N5-C6-C7-Si8 -2°; C6-C7-Si8-C9 179°,0.18
4,C1-C2-C3-C4 123°; C2-C3-C4-N5 62°; C3-C4-N5-C6 -178°; N5-C6-C7-Si8 84°; C6-C7-Si8-C9 57°,0.71
5,C1-C2-C3-C4 121°; C2-C3-C4-N5 59°; C3-C4-N5-C6 85°; N5-C6-C7-Si8 -2°; C6-C7-Si8-C9 -62°,0.79

C=CCC/N=C(\C[Si](C)(C)C)OC:

conformer,shape,ΔE (kcal/mol)
1,C1-C2-C3-C4 116°; C2-C3-C4-N5 175°; C3-C4-N5-C6 93°; N5-C6-C7-Si8 96°; C6-C7-Si8-C9 -176°,0.00
2,C1-C2-C3-C4 122°; C2-C3-C4-N5 63°; C3-C4-N5-C6 -178°; N5-C6-C7-Si8 -98°; C6-C7-Si8-C9 178°,0.04
3,C1-C2-C3-C4 117°; C2-C3-C4-N5 177°; C3-C4-N5-C6 175°; N5-C6-C7-Si8 -98°; C6-C7-Si8-C9 -63°,0.11
4,C1-C2-C3-C4 -117°; C2-C3-C4-N5 -178°; C3-C4-N5-C6 180°; N5-C6-C7-Si8 -98°; C6-C7-Si8-C9 -63°,0.17
5,C1-C2-C3-C4 119°; C2-C3-C4-N5 -65°; C3-C4-N5-C6 176°; N5-C6-C7-Si8 98°; C6-C7-Si8-C9 -177°,0.69